Computed conformers (isolated molecules, atoms numbered as in the SMILES, hydrogens last, ±0.1 kcal/mol)

CS(=O)(=O)[C@]12OCC[C@@H]1CNO2:

conformer: shape | relative energy (kcal/mol)
1: C1-S2-C5-O6 -60° | 0.00
2: C1-S2-C5-O6 -71° | 2.59

CC(=O)[C@H]1CO[C@H](C(N)=O)C1:

1: C1-C2-C4-C5 158°; O6-C7-C8-N9 7°; C7-C8-N9-H19 6° | 0.00
2: C1-C2-C4-C5 -175°; O6-C7-C8-N9 8°; C7-C8-N9-H19 5° | 0.10
3: C1-C2-C4-C5 70°; O6-C7-C8-N9 4°; C7-C8-N9-H19 9° | 0.81
4: C1-C2-C4-C5 -64°; O6-C7-C8-N9 4°; C7-C8-N9-H19 174° | 1.37